Computed conformers (gas phase, atoms numbered as in the SMILES, hydrogens last, ±0.4 kJ/mol)

**CCO[C@H]1[C@@H](C)N[C@](/C=N\C2CCC2)(OC)[C@H]1C(N)=O**

conformer: shape, ΔE (kJ/mol)
1: C1-C2-O3-C4 179°; C2-O3-C4-C5 162°; N7-C8-C9-N10 -174°; C9-N10-C11-C12 -121°; N7-C8-O15-C16 65°; hydrogen bond N7-H···O20 2.26 Å, 0.00
2: C1-C2-O3-C4 86°; C2-O3-C4-C5 89°; N7-C8-C9-N10 -170°; C9-N10-C11-C12 -143°; N7-C8-O15-C16 62°; hydrogen bond N7-H···O20 2.28 Å, 4.93
3: C1-C2-O3-C4 176°; C2-O3-C4-C5 164°; N7-C8-C9-N10 -47°; C9-N10-C11-C12 -66°; N7-C8-O15-C16 172°; hydrogen bond N19-H···N7 2.13 Å, 7.79
4: C1-C2-O3-C4 -78°; C2-O3-C4-C5 136°; N7-C8-C9-N10 -32°; C9-N10-C11-C12 -163°; N7-C8-O15-C16 61°; hydrogen bond N19-H···O15 2.18 Å, 13.66
5: C1-C2-O3-C4 -178°; C2-O3-C4-C5 104°; N7-C8-C9-N10 -165°; C9-N10-C11-C12 123°; N7-C8-O15-C16 -71°; hydrogen bond N19-H···O3 2.09 Å, 22.23

**CCO[C@H]1[C@@H](C)N[C@@](/C=N/C2CCC2)(OC)[C@H]1C(N)=O**

1: C1-C2-O3-C4 86°; C2-O3-C4-C5 98°; N7-C8-C9-N10 -7°; C9-N10-C11-C12 -19°; N7-C8-O15-C16 -55°; hydrogen bond N7-H···N10 2.18 Å; hydrogen bond N19-H···O3 2.01 Å, 0.00
2: C1-C2-O3-C4 -78°; C2-O3-C4-C5 133°; N7-C8-C9-N10 -9°; C9-N10-C11-C12 -131°; N7-C8-O15-C16 46°; hydrogen bond N19-H···O15 1.93 Å, 0.90
3: C1-C2-O3-C4 176°; C2-O3-C4-C5 164°; N7-C8-C9-N10 -109°; C9-N10-C11-C12 -17°; N7-C8-O15-C16 173°; hydrogen bond N19-H···N7 2.15 Å, 4.46
4: C1-C2-O3-C4 168°; C2-O3-C4-C5 142°; N7-C8-C9-N10 -124°; C9-N10-C11-C12 -135°; N7-C8-O15-C16 49°; hydrogen bond N19-H···N10 2.16 Å, 7.90
5: C1-C2-O3-C4 -176°; C2-O3-C4-C5 91°; N7-C8-C9-N10 5°; C9-N10-C11-C12 -130°; N7-C8-O15-C16 -55°; hydrogen bond N19-H···N7 2.19 Å, 13.08

**CCO[C@H]1[C@@H](C=O)OCC[C@H]1C(=O)O**

1: C1-C2-O3-C4 178°; C2-O3-C4-C5 118°; C4-C5-C6-O7 -53°; C10-C11-C12-O13 -4°; C11-C12-O14-H28 179°; O3 on C4 axial; C6 on C5 equatorial; C12 on C11 equatorial, 0.00
2: C1-C2-O3-C4 -179°; C2-O3-C4-C5 118°; C4-C5-C6-O7 -55°; C10-C11-C12-O13 161°; C11-C12-O14-H28 -178°; O3 on C4 axial; C6 on C5 equatorial; C12 on C11 equatorial, 0.62
3: C1-C2-O3-C4 -84°; C2-O3-C4-C5 142°; C4-C5-C6-O7 -62°; C10-C11-C12-O13 11°; C11-C12-O14-H28 180°; O3 on C4 axial; C6 on C5 equatorial; C12 on C11 equatorial, 5.05
4: C1-C2-O3-C4 -81°; C2-O3-C4-C5 133°; C4-C5-C6-O7 -68°; C10-C11-C12-O13 170°; C11-C12-O14-H28 -178°; O3 on C4 axial; C6 on C5 equatorial; C12 on C11 equatorial, 7.64
5: C1-C2-O3-C4 -178°; C2-O3-C4-C5 100°; C4-C5-C6-O7 120°; C10-C11-C12-O13 -11°; C11-C12-O14-H28 179°; O3 on C4 axial; C6 on C5 equatorial; C12 on C11 equatorial, 14.11

**CCO[C@H]1[C@H](C=O)SC[C@]1(S)NC[C@]12C[C@H]1C[C@@H](SC)CN2**

1: C1-C2-O3-C4 -109°; C2-O3-C4-C5 74°; C4-C5-C6-O7 128°; C9-C10-S11-H33 162°; C9-C10-N12-C13 67°, 0.00
2: C1-C2-O3-C4 179°; C2-O3-C4-C5 115°; C4-C5-C6-O7 -124°; C9-C10-S11-H33 165°; C9-C10-N12-C13 61°, 0.79
3: C1-C2-O3-C4 83°; C2-O3-C4-C5 88°; C4-C5-C6-O7 -145°; C9-C10-S11-H33 -84°; C9-C10-N12-C13 45°, 1.04
4: C1-C2-O3-C4 178°; C2-O3-C4-C5 85°; C4-C5-C6-O7 49°; C9-C10-S11-H33 -86°; C9-C10-N12-C13 -172°, 3.64
5: C1-C2-O3-C4 81°; C2-O3-C4-C5 87°; C4-C5-C6-O7 -114°; C9-C10-S11-H33 75°; C9-C10-N12-C13 -169°, 5.17

**CCO[C@H]1[C@H](CC)C[C@H](Cl)C[C@H]1N(C)C**

1: C1-C2-O3-C4 -177°; C2-O3-C4-C5 157°; C4-C5-C6-C7 176°; C11-C12-N13-C14 -56°; O3 on C4 equatorial; C6 on C5 equatorial; Cl10 on C9 equatorial; N13 on C12 axial, 0.00
2: C1-C2-O3-C4 -179°; C2-O3-C4-C5 155°; C4-C5-C6-C7 90°; C11-C12-N13-C14 -180°; O3 on C4 equatorial; C6 on C5 equatorial; Cl10 on C9 equatorial; N13 on C12 axial, 3.64
3: C1-C2-O3-C4 74°; C2-O3-C4-C5 119°; C4-C5-C6-C7 175°; C11-C12-N13-C14 180°; O3 on C4 equatorial; C6 on C5 equatorial; Cl10 on C9 equatorial; N13 on C12 axial, 5.16
4: C1-C2-O3-C4 -85°; C2-O3-C4-C5 149°; C4-C5-C6-C7 88°; C11-C12-N13-C14 180°; O3 on C4 equatorial; C6 on C5 equatorial; Cl10 on C9 equatorial; N13 on C12 axial, 8.10
5: C1-C2-O3-C4 74°; C2-O3-C4-C5 122°; C4-C5-C6-C7 86°; C11-C12-N13-C14 179°; O3 on C4 equatorial; C6 on C5 equatorial; Cl10 on C9 equatorial; N13 on C12 axial, 10.08

**CCO[C@H]1[C@H](CC)C[C@H](Cl)C[C@@H]1N(C)C**

1: C1-C2-O3-C4 179°; C2-O3-C4-C5 137°; C4-C5-C6-C7 169°; C11-C12-N13-C14 -48°; O3 on C4 equatorial; C6 on C5 equatorial; Cl10 on C9 equatorial; N13 on C12 equatorial, 0.00
2: C1-C2-O3-C4 174°; C2-O3-C4-C5 -71°; C4-C5-C6-C7 -56°; C11-C12-N13-C14 62°; O3 on C4 equatorial; C6 on C5 equatorial; Cl10 on C9 equatorial; N13 on C12 equatorial, 5.06
3: C1-C2-O3-C4 175°; C2-O3-C4-C5 135°; C4-C5-C6-C7 80°; C11-C12-N13-C14 -48°; O3 on C4 equatorial; C6 on C5 equatorial; Cl10 on C9 equatorial; N13 on C12 equatorial, 6.67
4: C1-C2-O3-C4 -175°; C2-O3-C4-C5 110°; C4-C5-C6-C7 -70°; C11-C12-N13-C14 155°; O3 on C4 equatorial; C6 on C5 equatorial; Cl10 on C9 equatorial; N13 on C12 equatorial, 7.09
5: C1-C2-O3-C4 -179°; C2-O3-C4-C5 129°; C4-C5-C6-C7 174°; C11-C12-N13-C14 23°; O3 on C4 equatorial; C6 on C5 equatorial; Cl10 on C9 equatorial; N13 on C12 equatorial, 7.29